## Computed dissociation curves (gas phase, molecules kept rigid in the shapes that they have in contact, zero with the same shapes far apart, machine-learned potential, ±0.1 kcal/mol)

### CS(=O)(=O)C=S and acetamide, CC(N)=O, O···H

distance (Å): energy (kcal/mol)
- 1.61: -3.8
- 1.81: -9.3
- 2.01: -10.5
- 2.21: -9.9
- 2.41: -8.6
- 2.71: -6.6
- 3.01: -4.9
- 3.51: -3.1
- 4.01: -2.0
- 5.01: -0.9
- 6.01: -0.5
- 8.01: -0.2

### CC/C=N/C[SiH3] and bromomethane, CBr, Si···Br

- 3.71: -3.0
- 3.91: -4.4
- 4.11: -4.7
- 4.31: -4.5
- 4.51: -4.0
- 4.81: -3.2
- 5.11: -2.5
- 5.61: -1.5
- 6.11: -1.0
- 7.11: -0.4
- 8.11: -0.2
- 10.11: -0.1

### CO[SiH2]CN and hydrogen fluoride, F, N···H

- 1.23: -3.2
- 1.43: -13.4
- 1.63: -15.5
- 1.83: -14.4
- 2.03: -12.3
- 2.33: -9.0
- 2.63: -6.4
- 3.13: -3.5
- 3.63: -1.9
- 4.63: -0.6
- 5.63: -0.2
- 7.63: 0.0

### C1=CCC1 and dimethyl sulfide, CSC, C···S

- 3.18: -1.1
- 3.38: -2.1
- 3.58: -2.4
- 3.78: -2.3
- 3.98: -2.0
- 4.28: -1.5
- 4.58: -1.1
- 5.08: -0.6
- 5.58: -0.4
- 6.58: -0.1
- 7.58: -0.1
- 9.58: 0.0

### sulfur dioxide, O=S=O and sulfur dioxide, O=S=O, S···S

- 3.42: -1.4
- 3.62: -2.5
- 3.82: -2.7
- 4.02: -2.6
- 4.22: -2.3
- 4.52: -1.8
- 4.82: -1.3
- 5.32: -0.8
- 5.82: -0.5
- 6.82: -0.3
- 7.82: -0.1
- 9.82: -0.1

### bromide, [Br-] and cyclopentane, C1CCCC1, Br···C

- 3.34: -5.3
- 3.54: -6.7
- 3.74: -7.1
- 3.94: -6.8
- 4.14: -6.3
- 4.44: -5.3
- 4.74: -4.4
- 5.24: -3.1
- 5.74: -2.2
- 6.74: -1.1
- 7.74: -0.6
- 9.74: -0.3